Enthalpies of isomers of C11H24BN3O2S2, calculated (isolated molecules, 298.15 K, ±1.2 kJ/mol)

isomer: ΔH relative to the lowest isomer listed (kJ/mol)
- C=C(C)[C@H]1[C@@H](CN)[C@H](S)[C@H](B(O)OCC)N[C@@]1(N)S: 27
- C=C(C)[C@H]1[C@@H](CN)[C@H](S)[C@H](B(O)OCC)N[C@]1(N)S: 15
- C=C(C)[C@H]1[C@H](CN)[C@H](S)[C@H](B(O)OCC)N[C@@]1(N)S: 4
- C=C(C)[C@H]1[C@@H](CN)[C@H](S)[C@@H](B(O)OCC)N[C@]1(N)S: 0